Calculated bond dissociation enthalpies (isolated molecules, 298.15 K, machine-learned potential, ±0.02 eV)

**COc1nc(OC(C)(CNC(C)=O)n2cnnn2)no1**

bond	radicals formed	bond dissociation enthalpy (eV)
C-O	[CH3] + CC(=O)NCC(C)(Oc1noc([O])n1)n1cnnn1	2.775
C-O	C[O] + CC(=O)NCC(C)(Oc1n[c]on1)n1cnnn1	5.028
C-O	COc1n[c]no1 + CC(=O)NCC(C)([O])n1cnnn1	4.682
C-O	COc1nc([O])no1 + C[C](CNC(C)=O)n1cnnn1	2.819
C-C	COc1nc(O[C](CNC(C)=O)n2cnnn2)no1 + [CH3]	4.031
C-C	COc1nc(O[C](C)n2cnnn2)no1 + [CH2]NC(C)=O	3.640
C-N	[CH2]C(C)(Oc1noc(OC)n1)n1cnnn1 + CC([NH])=O	4.340
C-N	COc1nc(OC(C)(C[NH])n2cnnn2)no1 + C[C]=O	4.351
C-C	COc1nc(OC(C)(CN[C]=O)n2cnnn2)no1 + [CH3]	3.897
C-N	COc1nc(O[C](C)CNC(C)=O)no1 + C1=NN=N[N]1	4.280
C-H	[CH2]Oc1nc(OC(C)(CNC(C)=O)n2cnnn2)no1 + [H]	4.386
C-H	[CH2]C(CNC(C)=O)(Oc1noc(OC)n1)n1cnnn1 + [H]	4.498
C-H	COc1nc(OC(C)([CH]NC(C)=O)n2cnnn2)no1 + [H]	4.221
N-H	COc1nc(OC(C)(C[N]C(C)=O)n2cnnn2)no1 + [H]	4.752
C-H	[CH2]C(=O)NCC(C)(Oc1noc(OC)n1)n1cnnn1 + [H]	4.271
C-H	COc1nc(OC(C)(CNC(C)=O)n2[c]nnn2)no1 + [H]	5.262

**COCCC(=O)O**

bond	radicals formed	bond dissociation enthalpy (eV)
C-O	[CH3] + [O]CCC(=O)O	3.652
C-O	C[O] + [CH2]CC(=O)O	3.714
C-C	[CH2]OC + [CH2]C(=O)O	3.601
C-C	[CH2]COC + O=[C]O	4.053
C-O	COCC[C]=O + [OH]	4.757
C-H	[CH2]OCCC(=O)O + [H]	4.187
C-H	CO[CH]CC(=O)O + [H]	4.145
C-H	COC[CH]C(=O)O + [H]	4.130
O-H	COCCC([O])=O + [H]	4.756

**Oc1nc(C2CC2)co1**

bond	radicals formed	bond dissociation enthalpy (eV)
C-O	[OH] + [c]1nc(C2CC2)co1	5.206
C-C	Oc1n[c]co1 + [CH]1CC1	5.212
O-H	[O]c1nc(C2CC2)co1 + [H]	3.197
C-H	Oc1nc([C]2CC2)co1 + [H]	4.279
C-H	Oc1nc(C2[CH]C2)co1 + [H]	4.725
C-H	Oc1nc(C2CC2)[c]o1 + [H]	5.291

**c1ccc2nnc(SCC3CCCCC3)cc2c1**

bond	radicals formed	bond dissociation enthalpy (eV)
C-S	[c]1cc2ccccc2nn1 + [S]CC1CCCCC1	3.796
C-S	[S]c1cc2ccccc2nn1 + [CH2]C1CCCCC1	3.186
C-C	[CH2]Sc1cc2ccccc2nn1 + [CH]1CCCCC1	3.640
C-H	[c]1ccc2nnc(SCC3CCCCC3)cc2c1 + [H]	4.893
C-H	[c]1ccc2cc(SCC3CCCCC3)nnc2c1 + [H]	4.904
C-H	[c]1cccc2cc(SCC3CCCCC3)nnc12 + [H]	4.999
C-H	[CH](Sc1cc2ccccc2nn1)C1CCCCC1 + [H]	4.156
C-H	c1ccc2nnc(SC[C]3CCCCC3)cc2c1 + [H]	4.133
C-H	[CH]1CCCCC1CSc1cc2ccccc2nn1 + [H]	4.313
C-H	[CH]1CCCC(CSc2cc3ccccc3nn2)C1 + [H]	4.293
C-H	[CH]1CCC(CSc2cc3ccccc3nn2)CC1 + [H]	4.294
C-H	[c]1c(SCC2CCCCC2)nnc2ccccc12 + [H]	4.849
C-H	[c]1cccc2nnc(SCC3CCCCC3)cc12 + [H]	4.916

**CON1CCN(C(F)(F)F)CC1**

bond	radicals formed	bond dissociation enthalpy (eV)
C-O	[CH3] + [O]N1CCN(C(F)(F)F)CC1	2.368
N-O	C[O] + FC(F)(F)N1CC[N]CC1	2.398
C-N	CON1CC[N]CC1 + F[C](F)F	4.161
C-F	CON1CCN([C](F)F)CC1 + [F]	5.391
C-H	[CH2]ON1CCN(C(F)(F)F)CC1 + [H]	4.161
C-H	CON1[CH]CN(C(F)(F)F)CC1 + [H]	4.150
C-H	CON1C[CH]N(C(F)(F)F)CC1 + [H]	4.138

**CC(CF)CC#N**

bond	radicals formed	bond dissociation enthalpy (eV)
C-C	[CH3] + N#CC[CH]CF	3.995
C-C	C[CH]CC#N + [CH2]F	4.000
C-F	[CH2]C(C)CC#N + [F]	4.921
C-C	C[CH]CF + [CH2]C#N	3.607
C-C	[CH2]C(C)CF + [C]#N	5.283
C-H	[CH2]C(CF)CC#N + [H]	4.440
C-H	C[C](CF)CC#N + [H]	4.312
C-H	CC([CH]F)CC#N + [H]	4.350
C-H	CC([CH]C#N)CF + [H]	4.072

**CSc1ccc2ccc(Cl)cc2n1**

bond	radicals formed	bond dissociation enthalpy (eV)
C-S	[CH3] + [S]c1ccc2ccc(Cl)cc2n1	3.289
C-S	C[S] + Clc1ccc2cc[c]nc2c1	3.687
C-Cl	CSc1ccc2cc[c]cc2n1 + [Cl]	4.199
C-H	[CH2]Sc1ccc2ccc(Cl)cc2n1 + [H]	4.110
C-H	CSc1[c]cc2ccc(Cl)cc2n1 + [H]	4.935
C-H	CSc1c[c]c2ccc(Cl)cc2n1 + [H]	4.886
C-H	CSc1ccc2[c]cc(Cl)cc2n1 + [H]	4.904
C-H	CSc1ccc2c[c]c(Cl)cc2n1 + [H]	4.984
C-H	CSc1ccc2ccc(Cl)[c]c2n1 + [H]	5.053

**CCc1ccc2ccc(NC(C)=O)cc2n1**

bond	radicals formed	bond dissociation enthalpy (eV)
C-C	[CH3] + [CH2]c1ccc2ccc(NC(C)=O)cc2n1	3.406
C-C	[CH2]C + CC(=O)Nc1ccc2cc[c]nc2c1	4.246
C-N	CCc1ccc2cc[c]cc2n1 + CC([NH])=O	4.770
C-N	CCc1ccc2ccc([NH])cc2n1 + C[C]=O	3.571
C-C	CCc1ccc2ccc(N[C]=O)cc2n1 + [CH3]	3.812
C-H	[CH2]Cc1ccc2ccc(NC(C)=O)cc2n1 + [H]	4.412
C-H	C[CH]c1ccc2ccc(NC(C)=O)cc2n1 + [H]	3.768
C-H	CCc1[c]cc2ccc(NC(C)=O)cc2n1 + [H]	4.895
C-H	CCc1c[c]c2ccc(NC(C)=O)cc2n1 + [H]	4.868
C-H	CCc1ccc2[c]cc(NC(C)=O)cc2n1 + [H]	4.890
C-H	CCc1ccc2c[c]c(NC(C)=O)cc2n1 + [H]	4.928
N-H	CCc1ccc2ccc([N]C(C)=O)cc2n1 + [H]	4.165
C-H	[CH2]C(=O)Nc1ccc2ccc(CC)nc2c1 + [H]	4.245
C-H	CCc1ccc2ccc(NC(C)=O)[c]c2n1 + [H]	5.003